Computed reaction energies (isolated molecules, 298.15 K, machine-learned potential, ±3 kJ/mol):

reaction: type | heat of reaction (kJ/mol)
- CC(C)(CCN)[N+](=O)[O-] + chlorine, ClCl = CC(C)(CC(N)Cl)[N+](=O)[O-] + hydrogen chloride, Cl: chlorination of a saturated carbon | -149.5
- [N-]=[N+]=NC1CCCC(C=O)C1 + hydrogen cyanide, C#N = N#CC(O)C1CCCC(N=[N+]=[N-])C1: addition of hydrogen cyanide to the carbonyl group | -56.1